Isomers (computed, gas phase, 298.15 K):

**C16H24N2O (±1.2 kJ/mol)**

| isomer | relative enthalpy (kJ/mol) |
| --- | --- |
| OC[C@@H]1CCN[C@@H]2[C@H](CCc3ccccc3)CN[C@H]12 | 0.0 |
| OC[C@@H]1CCN[C@@H]2[C@@H](CCc3ccccc3)CN[C@@H]12 | 3.1 |
| OC[C@@H]1CCN[C@@H]2[C@@H](CCc3ccccc3)CN[C@H]12 | 6.9 |
| OC[C@@H]1CCN[C@@H]2[C@H](CCc3ccccc3)CN[C@@H]12 | 19.2 |

**C18H19N3O2S (±1.4 kJ/mol)**

| isomer | relative enthalpy (kJ/mol) |
| --- | --- |
| N#Cc1ccnc2cc(CO[C@@H]3OCCC[C@@H]4SCC[C@@H]34)cnc12 | 0.0 |
| N#Cc1ccnc2cc(CO[C@@H]3OCCC[C@@H]4SCC[C@H]34)cnc12 | 13.8 |
| N#Cc1ccnc2cc(CO[C@@H]3OCCC[C@H]4SCC[C@H]34)cnc12 | 14.6 |
| N#Cc1ccnc2cc(CO[C@@H]3OCCC[C@H]4SCC[C@@H]34)cnc12 | 18.3 |

**C12H13ClO (±3 kJ/mol)**

| isomer | relative enthalpy (kJ/mol) |
| --- | --- |
| CCCC(=O)/C=C/c1ccc(Cl)cc1 | 0.0 |
| CC(=O)C/C=C/Cc1ccc(Cl)cc1 | 13.6 |
| Cc1ccc([C@@H](C=O)/C=C/CCl)cc1 | 39.1 |
| O=C[C@@H](/C=C/CCl)Cc1ccccc1 | 45.7 |
| C=C(C)/C=C/[C@@H](O)c1ccc(Cl)cc1 | 59.9 |
| C=C(C)/C=C/OCc1ccc(Cl)cc1 | 93.7 |
| C=C[C@@H](C)O/C=C\c1ccc(Cl)cc1 | 94.2 |
| C=CO[C@@H](/C=C/c1ccccc1)CCl | 103.9 |
| C=C[C@@H](Cl)O/C=C\Cc1ccccc1 | 112.3 |
| C=C[C@@H](O/C=C\Cl)c1ccc(C)cc1 | 117.8 |
| C=C[C@@H](O/C=C\CCl)c1ccccc1 | 118.0 |
| C=CC/C=C\OCc1ccc(Cl)cc1 | 123.3 |